## Proton affinities (calculated, isolated molecules, 298.15 K, from a machine-learned potential, ±0.5 kcal/mol)

### N#Cc1ccc(C(Cl)CS)cc1

ion formed: atom | proton affinity (kcal/mol)
[NH+]#Cc1ccc(C(Cl)CS)cc1: N | 193.8
N#Cc1ccc(C(Cl)C[SH2+])cc1: S | 185.4

### N#Cc1ccc(C(Cl)Cc2ccc(Cl)cc2)cc1

[NH+]#Cc1ccc(C(Cl)Cc2ccc(Cl)cc2)cc1: N | 195.0

### N#Cc1ccc(CCCl)cc1

[NH+]#Cc1ccc(CCCl)cc1: N | 196.2